Calculated bonds broken and formed (gas phase, 298.15 K, bond dissociation enthalpies in kJ/mol, ±3 kJ/mol)

CCc1nccc(C(N)=O)n1 + ClCl -> Cl + CCc1nc(Cl)cc(C(N)=O)n1: ΔH -127 kJ/mol
  broken: H-C in CCc1nccc(C(N)=O)n1 448, Cl-Cl in ClCl 242
  formed: H-Cl in Cl 431, C-Cl in CCc1nc(Cl)cc(C(N)=O)n1 386

CN(C)CNC(=O)C(N)Cc1ccccc1 + Br -> NBr + CN(C)CNC(=O)CCc1ccccc1: ΔH 102 kJ/mol
  broken: N-C in CN(C)CNC(=O)C(N)Cc1ccccc1 356, Br-H in Br 365
  formed: N-Br in NBr 218, C-H in CN(C)CNC(=O)CCc1ccccc1 401